Conformers, calculated (gas phase, atoms numbered as in the SMILES, hydrogens last, ±0.4 kJ/mol)

**CSC[P@]([C@@H]1NCCS1)[C@](O)(Oc1ccccc1)S(N)(=O)=O**

| conformer | shape | relative energy (kJ/mol) |
| --- | --- | --- |
| 1 | C1-S2-C3-P4 63°; S2-C3-P4-C5 174°; C3-P4-C5-N6 -173°; C3-P4-C10-O11 -59°; P4-C10-O11-H34 29°; hydrogen bond N6-H···O22 2.22 Å | 0.0 |
| 2 | C1-S2-C3-P4 -63°; S2-C3-P4-C5 -64°; C3-P4-C5-N6 -157°; C3-P4-C10-O11 -52°; P4-C10-O11-H34 164°; hydrogen bond O11-H···O22 2.07 Å; hydrogen bond N20-H···N6 2.04 Å | 2.5 |
| 3 | C1-S2-C3-P4 -141°; S2-C3-P4-C5 -160°; C3-P4-C5-N6 -178°; C3-P4-C10-O11 167°; P4-C10-O11-H34 -41°; hydrogen bond O11-H···N6 1.90 Å | 12.8 |
| 4 | C1-S2-C3-P4 179°; S2-C3-P4-C5 -92°; C3-P4-C5-N6 -173°; C3-P4-C10-O11 160°; P4-C10-O11-H34 -38°; hydrogen bond O11-H···N6 1.84 Å | 13.7 |
| 5 | C1-S2-C3-P4 175°; S2-C3-P4-C5 -165°; C3-P4-C5-N6 -173°; C3-P4-C10-O11 170°; P4-C10-O11-H34 -42°; hydrogen bond O11-H···N6 1.89 Å | 16.7 |

**CSC[P@]([C@@H]1NCCS1)[C@@](O)(Oc1ccccc1)S(N)(=O)=O**

| conformer | shape | relative energy (kJ/mol) |
| --- | --- | --- |
| 1 | C1-S2-C3-P4 -62°; S2-C3-P4-C5 -79°; C3-P4-C5-N6 -165°; C3-P4-C10-O11 -66°; P4-C10-O11-H34 -148°; hydrogen bond O11-H···O22 2.08 Å; hydrogen bond N20-H···N6 2.06 Å | 0.0 |
| 2 | C1-S2-C3-P4 -139°; S2-C3-P4-C5 34°; C3-P4-C5-N6 -178°; C3-P4-C10-O11 -62°; P4-C10-O11-H34 -143°; hydrogen bond O11-H···O21 2.11 Å; hydrogen bond N20-H···N6 2.15 Å | 0.5 |
| 3 | C1-S2-C3-P4 -179°; S2-C3-P4-C5 -98°; C3-P4-C5-N6 -175°; C3-P4-C10-O11 -65°; P4-C10-O11-H34 -149°; hydrogen bond O11-H···O21 2.03 Å; hydrogen bond N20-H···N6 2.06 Å | 6.4 |
| 4 | C1-S2-C3-P4 70°; S2-C3-P4-C5 176°; C3-P4-C5-N6 82°; C3-P4-C10-O11 -77°; P4-C10-O11-H34 39° | 7.3 |
| 5 | C1-S2-C3-P4 172°; S2-C3-P4-C5 -102°; C3-P4-C5-N6 164°; C3-P4-C10-O11 -84°; P4-C10-O11-H34 -158°; hydrogen bond O11-H···O21 2.12 Å; hydrogen bond N20-H···N6 2.14 Å | 16.9 |